Computed conformers (isolated molecules, atoms numbered as in the SMILES, hydrogens last, ±0.1 kcal/mol):

O=C(Nc1ccsn1)c1cnon1

conformer: shape | relative energy (kcal/mol)
- 1: O1-C2-N3-C4 0°; C2-N3-C4-C5 0°; O1-C2-C9-C10 0° | 0.00
- 2: O1-C2-N3-C4 0°; C2-N3-C4-C5 -179°; O1-C2-C9-C10 0° | 5.98
- 3: O1-C2-N3-C4 1°; C2-N3-C4-C5 -1°; O1-C2-C9-C10 -179° | 6.29

C/C(=N/[C@H]1NCc2nc(C(C)(C)C)sc2[C@H]1Cl)c1nnon1

- 1: C2-N3-C4-N5 146°; N8-C9-C10-C11 -63°; C1-C2-C18-N19 161° | 0.00
- 2: C2-N3-C4-N5 144°; N8-C9-C10-C11 6°; C1-C2-C18-N19 -157° | 0.37
- 3: C2-N3-C4-N5 138°; N8-C9-C10-C11 -150°; C1-C2-C18-N19 -6° | 2.13
- 4: C2-N3-C4-N5 134°; N8-C9-C10-C11 -114°; C1-C2-C18-N19 11° | 2.31
- 5: C2-N3-C4-N5 164°; N8-C9-C10-C11 3°; C1-C2-C18-N19 179° | 3.04

C/C(=N\[C@H]1NCc2nc(C(C)(C)C)sc2[C@H]1Cl)c1nnon1

- 1: C2-N3-C4-N5 140°; N8-C9-C10-C11 -73°; C1-C2-C18-N19 9° | 0.00
- 2: C2-N3-C4-N5 152°; N8-C9-C10-C11 62°; C1-C2-C18-N19 178° | 0.00
- 3: C2-N3-C4-N5 65°; N8-C9-C10-C11 74°; C1-C2-C18-N19 -8° | 0.21
- 4: C2-N3-C4-N5 133°; N8-C9-C10-C11 -169°; C1-C2-C18-N19 2° | 0.36
- 5: C2-N3-C4-N5 72°; N8-C9-C10-C11 120°; C1-C2-C18-N19 0° | 0.94

C/C(=N\[C@H]1NCc2nc(C(C)(C)C)sc2[C@@H]1Cl)c1nnon1

- 1: C2-N3-C4-N5 75°; N8-C9-C10-C11 -180°; C1-C2-C18-N19 177° | 0.00
- 2: C2-N3-C4-N5 88°; N8-C9-C10-C11 174°; C1-C2-C18-N19 177° | 0.26
- 3: C2-N3-C4-N5 94°; N8-C9-C10-C11 -134°; C1-C2-C18-N19 180° | 0.66
- 4: C2-N3-C4-N5 145°; N8-C9-C10-C11 -176°; C1-C2-C18-N19 -176° | 0.89
- 5: C2-N3-C4-N5 160°; N8-C9-C10-C11 5°; C1-C2-C18-N19 -177° | 1.54

CO[C@H](C)OC(=O)c1nncs1

- 1: C1-O2-C3-C4 -173°; O2-C3-O5-C6 -157°; C3-O5-C6-O7 -3°; O5-C6-C8-N9 -5° | 0.00
- 2: C1-O2-C3-C4 -170°; O2-C3-O5-C6 -157°; C3-O5-C6-O7 -1°; O5-C6-C8-N9 -179° | 1.03
- 3: C1-O2-C3-C4 51°; O2-C3-O5-C6 -81°; C3-O5-C6-O7 -6°; O5-C6-C8-N9 -4° | 1.65
- 4: C1-O2-C3-C4 54°; O2-C3-O5-C6 -150°; C3-O5-C6-O7 -1°; O5-C6-C8-N9 3° | 1.90

NCCc1cccc(C(F)(F)F)c1

- 1: H14-N1-C2-C3 -175°; N1-C2-C3-C4 -64°; C2-C3-C4-C5 98°; C7-C8-C9-F10 31° | 0.00
- 2: H14-N1-C2-C3 58°; N1-C2-C3-C4 -61°; C2-C3-C4-C5 -72°; C7-C8-C9-F10 -28° | 0.46
- 3: H14-N1-C2-C3 65°; N1-C2-C3-C4 179°; C2-C3-C4-C5 -88°; C7-C8-C9-F10 31° | 0.80
- 4: H14-N1-C2-C3 74°; N1-C2-C3-C4 70°; C2-C3-C4-C5 -80°; C7-C8-C9-F10 147° | 1.31
- 5: H14-N1-C2-C3 -74°; N1-C2-C3-C4 -69°; C2-C3-C4-C5 -101°; C7-C8-C9-F10 -155° | 1.37